Calculated positions (Å) and forces (eV/Å, ±0.009), a distorted molecule. Atoms in the order of the SMILES, hydrogens last

OC(O)(Cc1ccccc1)C1CCC1:

Energy above the relaxed shape: 3.458 eV

atom,x (Å),y (Å),z (Å),Fx (eV/Å),Fy (eV/Å),Fz (eV/Å)
O1,0.702,0.287,-1.235,-0.981,-0.638,1.625
C2,0.210,0.675,0.052,-1.302,4.796,-2.512
O3,-0.981,1.657,-0.246,-1.098,-6.482,5.097
C4,-0.373,-0.373,0.955,4.126,3.321,2.891
C5,-1.204,-1.191,0.285,-7.062,-8.564,-4.610
C6,-2.664,-1.051,0.182,3.009,4.493,2.331
C7,-3.552,-1.847,-0.384,-0.089,-2.397,-2.322
C8,-3.084,-2.970,-1.069,-2.348,-1.402,-0.912
C9,-1.792,-3.264,-1.098,5.322,-1.903,1.702
C10,-0.835,-2.520,-0.330,0.013,3.844,0.722
C11,1.258,1.583,0.633,-0.374,-2.617,4.325
C12,2.660,0.921,0.785,0.969,2.054,2.140
C13,3.339,2.396,0.487,-3.900,-2.012,1.676
C14,1.861,2.657,-0.089,2.009,5.751,-3.355
H15,-0.026,-0.248,-1.578,0.184,-0.119,-0.360
H16,-0.728,2.267,-0.811,2.375,4.404,-4.314
H17,-0.753,0.103,1.906,0.296,-0.430,-1.198
H18,0.516,-0.953,1.179,0.355,-0.180,0.675
H19,-3.028,-0.078,0.570,0.122,-0.652,-0.043
H20,-4.557,-1.634,-0.575,-1.380,0.727,0.542
H21,-3.712,-3.728,-1.589,-0.072,1.064,0.507
H22,-1.341,-4.266,-1.410,-1.156,1.499,-0.180
H23,0.253,-2.721,-0.250,-0.870,-0.505,-0.334
H24,0.915,1.943,1.682,0.331,-0.617,-1.674
H25,2.824,0.246,0.010,0.428,-0.989,-1.476
H26,3.008,0.474,1.737,-0.621,0.131,-0.396
H27,3.419,2.928,1.469,0.494,-0.423,-1.089
H28,4.185,2.284,-0.126,0.961,0.674,-0.707
H29,1.507,3.788,0.033,0.346,-2.388,0.131
H30,1.878,2.567,-1.214,-0.086,-0.440,1.115